# Geometry (calculated, gas phase, Å, at the energy minimum)

21
C5H13NO2
O -1.71 0.30 -0.48
H -0.33 -0.92 2.23
H 0.39 1.17 -1.90
H 2.41 2.28 -0.92
H 3.24 0.73 -0.89
C 2.47 1.30 -1.40
H -2.49 -1.70 2.60
H 0.53 1.36 0.57
O -0.47 -1.65 -0.35
H -1.35 0.51 2.02
C -0.65 -0.37 0.20
C 1.13 0.58 -1.35
C -1.13 -0.49 1.64
H 2.80 1.45 -2.43
N -2.27 -1.41 1.66
H 1.41 -0.16 0.65
C 0.66 0.39 0.09
H -1.57 0.15 -1.41
H -1.18 -2.18 0.04
H 1.21 -0.39 -1.84
H -3.08 -0.95 1.28
SMILES: CCCC(O)(O)CN

18
C4H11NO2
H -0.18 2.57 0.10
O -0.59 -0.66 1.83
H -1.20 1.53 1.10
N 0.45 0.60 0.19
H 1.93 -0.11 -1.12
H 1.82 -1.09 1.08
H -0.57 -1.53 -1.34
H 1.62 1.62 -1.19
H -1.90 -0.82 -0.40
H 0.48 0.50 -1.93
H -1.23 -2.39 0.05
O 1.14 -1.58 0.60
C -0.99 -1.41 -0.35
C -0.62 1.58 0.18
H -1.31 1.44 -0.66
C 1.16 0.64 -1.08
C 0.01 -0.75 0.57
H -0.02 -0.13 2.38
SMILES: CN(C)C(C)(O)O

26
C6H16NO2P
H 3.57 -0.75 -0.52
H 2.46 -2.77 -1.15
C -0.36 0.11 -0.27
O 0.77 -0.00 1.78
H 0.86 -3.15 -0.51
H -3.68 1.82 -0.76
H -1.16 -1.58 1.33
H 1.05 -1.96 -1.82
C -2.76 1.31 -1.03
H 2.27 0.13 -1.33
H -3.02 0.48 -1.69
H -0.93 2.89 0.53
H -2.12 2.00 -1.57
H -0.60 -0.47 -1.16
N 1.68 -1.33 0.12
C -1.44 2.25 1.25
C 0.45 -0.79 0.67
P -1.95 0.67 0.48
O -0.30 -1.91 1.05
H -0.77 2.04 2.08
H 2.68 0.49 0.36
C 2.59 -0.30 -0.37
H -2.32 2.77 1.63
H 0.24 0.97 -0.57
C 1.49 -2.36 -0.90
H 1.30 -0.57 2.35
SMILES: CN(C)C(O)(O)CP(C)C

30
C10H14N2O4
O 0.25 -4.28 3.75
C -1.61 -2.32 1.45
H 2.23 1.83 -2.04
H 1.98 -1.21 0.58
H -1.55 2.54 0.11
C -0.33 2.41 -2.66
N 0.33 2.53 -1.37
O -1.89 -4.14 3.44
H 1.15 -0.03 -1.32
C 1.76 2.69 -1.54
C 0.78 -2.45 1.83
H 1.61 -2.88 2.38
C 0.98 -1.52 0.82
O -1.43 1.63 -0.15
C -1.39 -1.39 0.45
H 2.24 2.84 -0.58
H -0.56 -0.10 -1.77
C -0.10 -0.98 0.12
C 0.13 0.06 -0.94
H -2.60 -2.65 1.72
C -0.52 -2.84 2.13
H -2.23 -0.96 -0.08
H 0.44 1.07 1.37
C -0.06 1.50 -0.43
O 0.70 1.73 0.72
H -1.39 2.23 -2.52
H 0.09 1.60 -3.28
H 1.93 3.57 -2.16
H -0.20 3.34 -3.20
N -0.74 -3.83 3.19
SMILES: CN(C)C(O)(O)Cc1ccc([N+](=O)[O-])cc1

18
C4H10BrNO2
C 0.05 -1.86 -0.05
H -0.61 -2.52 -0.60
H 1.02 1.25 -0.39
H -0.19 -1.92 1.01
H 1.24 -0.65 -2.14
C 0.62 0.48 0.27
O -1.53 1.46 0.61
H -0.43 -1.09 -2.49
O 0.26 2.39 1.61
C 0.19 -0.40 -1.94
H -0.36 2.87 2.17
Br -0.66 0.09 2.87
C -0.33 1.24 1.20
H 1.44 0.04 0.84
H 1.09 -2.20 -0.20
N -0.13 -0.49 -0.52
H -1.67 0.68 0.05
H -0.00 0.61 -2.30
SMILES: CN(C)CC(O)(O)Br

21
C5H11NO4
O 0.32 -1.64 -2.15
H -2.06 -1.20 -1.74
O -0.44 1.73 -1.31
C 0.59 -0.64 -0.03
C -0.32 0.65 -2.05
H -0.33 1.45 -0.36
C 1.30 0.92 1.66
H -1.20 0.80 2.43
H 2.05 1.33 0.98
H 1.76 0.13 2.26
H -0.51 -0.84 2.46
H 0.25 -1.26 -3.04
H 0.57 -1.63 0.44
O -1.56 -1.05 -0.93
H -1.73 -0.40 1.25
C -0.88 -0.03 1.81
H 0.96 1.71 2.32
O -0.31 0.66 -3.26
C -0.24 -0.70 -1.30
H 1.61 -0.44 -0.34
N 0.16 0.42 0.89
SMILES: CN(C)CC(O)(O)C(=O)O